Conformers, computed (isolated molecules, atoms numbered as in the SMILES, hydrogens last, ±0.004 eV)

Fc1ccc(COCCc2ccccc2)cc1

conformer,shape,ΔE (eV)
1,C4-C5-C6-O7 -36°; C5-C6-O7-C8 -72°; C6-O7-C8-C9 163°; O7-C8-C9-C10 -65°; C8-C9-C10-C11 96°,0.000
2,C4-C5-C6-O7 49°; C5-C6-O7-C8 69°; C6-O7-C8-C9 -177°; O7-C8-C9-C10 -179°; C8-C9-C10-C11 95°,0.065
3,C4-C5-C6-O7 -52°; C5-C6-O7-C8 172°; C6-O7-C8-C9 -170°; O7-C8-C9-C10 66°; C8-C9-C10-C11 95°,0.072
4,C4-C5-C6-O7 -134°; C5-C6-O7-C8 69°; C6-O7-C8-C9 174°; O7-C8-C9-C10 -67°; C8-C9-C10-C11 84°,0.078

F[C@@H](S)C[SiH3]

conformer,shape,ΔE (eV)
1,F1-C2-S3-H7 80°; F1-C2-C4-Si5 177°,0.000
2,F1-C2-S3-H7 -70°; F1-C2-C4-Si5 174°,0.001
3,F1-C2-S3-H7 -69°; F1-C2-C4-Si5 50°,0.013
4,F1-C2-S3-H7 80°; F1-C2-C4-Si5 55°,0.030
5,F1-C2-S3-H7 -72°; F1-C2-C4-Si5 -58°,0.043

CC[C@@H]1N[C@@H](CC(=O)n2ccnn2)COC[C@@H]1[Si](C)(C)C

conformer,shape,ΔE (eV)
1,C1-C2-C3-N4 -55°; N4-C5-C6-C7 -160°; C5-C6-C7-O8 -100°; C6-C7-N9-C10 -176°; C16-C17-Si18-C19 -169°,0.000
2,C1-C2-C3-N4 -178°; N4-C5-C6-C7 -41°; C5-C6-C7-O8 110°; C6-C7-N9-C10 173°; C16-C17-Si18-C19 -54°,0.035
3,C1-C2-C3-N4 -65°; N4-C5-C6-C7 -172°; C5-C6-C7-O8 -107°; C6-C7-N9-C10 -176°; C16-C17-Si18-C19 34°,0.172
4,C1-C2-C3-N4 -66°; N4-C5-C6-C7 70°; C5-C6-C7-O8 -72°; C6-C7-N9-C10 -177°; C16-C17-Si18-C19 47°; hydrogen bond N4-H···O8 2.25 Å,0.203
5,C1-C2-C3-N4 83°; N4-C5-C6-C7 -66°; C5-C6-C7-O8 2°; C6-C7-N9-C10 -178°; C16-C17-Si18-C19 64°; hydrogen bond N4-H···O8 2.25 Å,0.210

CC[C@@]1(S)SCCCC[C@@H](CCO)[C@H]1C(C)=O

conformer,shape,ΔE (eV)
1,C1-C2-C3-S4 -55°; C2-C3-S4-H23 -61°; C9-C10-C11-C12 -94°; C10-C11-C12-O13 60°; C11-C12-O13-H37 180°,0.000
2,C1-C2-C3-S4 68°; C2-C3-S4-H23 65°; C9-C10-C11-C12 -68°; C10-C11-C12-O13 -175°; C11-C12-O13-H37 -179°,0.025
3,C1-C2-C3-S4 -63°; C2-C3-S4-H23 64°; C9-C10-C11-C12 -54°; C10-C11-C12-O13 -55°; C11-C12-O13-H37 -60°,0.094
4,C1-C2-C3-S4 -56°; C2-C3-S4-H23 72°; C9-C10-C11-C12 -158°; C10-C11-C12-O13 -180°; C11-C12-O13-H37 -57°,0.104
5,C1-C2-C3-S4 65°; C2-C3-S4-H23 69°; C9-C10-C11-C12 -74°; C10-C11-C12-O13 178°; C11-C12-O13-H37 -66°,0.156

CC[C@@]1(S)SCCCC[C@H](CCO)[C@@H]1C(C)=O

conformer,shape,ΔE (eV)
1,C1-C2-C3-S4 61°; C2-C3-S4-H23 167°; C9-C10-C11-C12 63°; C10-C11-C12-O13 62°; C11-C12-O13-H37 179°,0.000
2,C1-C2-C3-S4 66°; C2-C3-S4-H23 59°; C9-C10-C11-C12 61°; C10-C11-C12-O13 61°; C11-C12-O13-H37 174°,0.019
3,C1-C2-C3-S4 -68°; C2-C3-S4-H23 172°; C9-C10-C11-C12 168°; C10-C11-C12-O13 -177°; C11-C12-O13-H37 59°,0.038
4,C1-C2-C3-S4 -63°; C2-C3-S4-H23 -81°; C9-C10-C11-C12 62°; C10-C11-C12-O13 65°; C11-C12-O13-H37 -77°,0.074
5,C1-C2-C3-S4 61°; C2-C3-S4-H23 -86°; C9-C10-C11-C12 168°; C10-C11-C12-O13 -170°; C11-C12-O13-H37 -67°,0.108

CC[C@@]1(S)SCCCC[C@H](CCO)[C@H]1C(C)=O

conformer,shape,ΔE (eV)
1,C1-C2-C3-S4 -56°; C2-C3-S4-H23 -59°; C9-C10-C11-C12 54°; C10-C11-C12-O13 -85°; C11-C12-O13-H37 -177°,0.000
2,C1-C2-C3-S4 -60°; C2-C3-S4-H23 76°; C9-C10-C11-C12 66°; C10-C11-C12-O13 171°; C11-C12-O13-H37 59°,0.024
3,C1-C2-C3-S4 -58°; C2-C3-S4-H23 -166°; C9-C10-C11-C12 -54°; C10-C11-C12-O13 -55°; C11-C12-O13-H37 -43°; hydrogen bond O13-H···O17 1.93 Å,0.076
4,C1-C2-C3-S4 178°; C2-C3-S4-H23 51°; C9-C10-C11-C12 72°; C10-C11-C12-O13 177°; C11-C12-O13-H37 179°,0.089
5,C1-C2-C3-S4 -57°; C2-C3-S4-H23 -44°; C9-C10-C11-C12 -53°; C10-C11-C12-O13 77°; C11-C12-O13-H37 174°,0.150